Calculated geometry (isolated molecules, Å, at the energy minimum)

34
C13H19NSi
H -3.642 -1.698 -0.283
H 1.672 3.366 0.111
C 1.491 0.147 -3.231
C 0.959 1.366 -2.626
H -2.236 0.936 2.764
Si -1.823 -0.970 1.236
H -3.044 -2.518 2.726
C -2.568 -1.534 -0.378
N 0.237 0.340 0.020
C 0.003 -0.622 0.938
C 1.679 1.739 -1.322
C 2.363 -0.965 1.250
H 3.192 -1.473 1.723
H -2.111 -2.464 -0.719
H -3.713 0.482 1.911
C 1.954 -0.862 -3.702
H 2.746 1.831 -1.534
C -2.635 0.610 1.803
H 1.275 3.856 -1.540
C 1.148 3.069 -0.797
H 1.048 2.191 -3.335
C 1.497 0.651 -0.291
H -0.101 1.229 -2.406
H 0.840 -2.058 2.305
H 3.594 0.296 0.011
H 2.350 -1.751 -4.124
H 0.088 2.977 -0.562
H -2.454 1.402 1.077
C 2.590 0.019 0.301
H -1.514 -3.230 2.225
H -2.403 -0.780 -1.147
H -1.544 -1.992 3.485
C 1.052 -1.290 1.573
C -1.991 -2.300 2.538

Structure: C#CC[C@@H](C)c1cccc([Si](C)(C)C)n1